Bond strengths of OCCC=CS (calculated, gas phase, 298.15 K, from a machine-learned potential, ±0.018 eV)

bond: radicals formed, bond dissociation enthalpy (eV)
C-H: OCC[C]=CS + [H], 4.664
O-H: [O]CCC=CS + [H], 4.609
C-H: OCCC=[C]S + [H], 4.560
C-C: [CH2]CO + [CH]=CS, 4.444
C-O: [OH] + [CH2]CC=CS, 4.154
C-H: O[CH]CC=CS + [H], 4.126
C-S: [CH]=CCCO + [SH], 3.779
C-H: OC[CH]C=CS + [H], 3.704
S-H: OCCC=C[S] + [H], 3.496
C-C: [CH2]O + [CH2]C=CS, 3.064